Bond lengths and angles (computed, gas phase, atoms numbered as in the SMILES, hydrogens last)

**C[Si](C)(C)c1nc(C(=O)c2n[nH]nc2N)c(CN)cc1[N+](=O)[O-]**

bond	length (Å)
C1-Si2	1.863
Si2-C3	1.864
Si2-C4	1.867
Si2-C5	1.916
C5:N6	1.348
N6:C7	1.333
C7-C8	1.501
C8=O9	1.227
C8-C10	1.451
C10:N11	1.345
N11:N12	1.302
N12:N13	1.339
N13:C14	1.331
C14-N15	1.360
C7:C16	1.402
C16-C17	1.511
C17-N18	1.458
C16:C19	1.388
C19:C20	1.384
C20-N21	1.466
N21=O22	1.221
N21-O23	1.223
C20:C5	1.397
C14:C10	1.418

angle	value (degrees)
C1-Si2-C3	108.7
C1-Si2-C4	113.2
C1-Si2-C5	110.1
C3-Si2-C4	108.2
C3-Si2-C5	104.3
C4-Si2-C5	111.9
Si2-C5-N6	112.6
Si2-C5-C20	130.0
N6-C5-C20	117.3
C5-N6-C7	120.6
N6-C7-C8	114.4
N6-C7-C16	124.5
C8-C7-C16	121.0
C7-C8-O9	120.5

**CN(C)c1ccc(S)c(-c2ccccc2)c1**

bond	length (Å)
C1-N2	1.448
N2-C3	1.449
N2-C4	1.392
C4:C5	1.403
C5:C6	1.385
C6:C7	1.394
C7-S8	1.770
C7:C9	1.400
C9-C10	1.484
C10:C11	1.396
C11:C12	1.391
C12:C13	1.390
C13:C14	1.392
C14:C15	1.389
C9:C16	1.396
C16:C4	1.401
C15:C10	1.397

angle	value (degrees)
C1-N2-C3	115.1
C1-N2-C4	117.2
C3-N2-C4	117.1
N2-C4-C5	121.5
N2-C4-C16	121.4
C5-C4-C16	117.2
C4-C5-C6	120.7
C5-C6-C7	121.8
C6-C7-S8	116.6
C6-C7-C9	118.5
S8-C7-C9	124.9
C7-C9-C10	122.9
C7-C9-C16	119.3
C10-C9-C16	117.8